# Enthalpies of isomers (calculated, isolated molecules, 298.15 K)

## C11H10F3NO2S (±0.012 eV)

isomer	enthalpy above the lowest of these (eV)
OC[C@]1(Cc2cscn2)C[C@@H](C#CC(F)(F)F)O1	0.000
OC[C@]1(Cc2cscn2)C[C@H](C#CC(F)(F)F)O1	0.086

## C13H16N2 (±0.011 eV)

isomer	enthalpy above the lowest of these (eV)
N#C[C@H]1CCC[C@H](Cc2ccccc2)N1	0.000
N#C[C@H]1CCC[C@@H](Cc2ccccc2)N1	0.052

## C15H12BrNO4S (±0.014 eV)

isomer	enthalpy above the lowest of these (eV)
COC(=O)/C(=C/c1ccc(Br)cc1)COC(=O)c1cnsc1	0.000
COC(=O)/C(=C\c1ccc(Br)cc1)COC(=O)c1cnsc1	0.091

## C10H14O5 (±0.03 eV)

isomer	enthalpy above the lowest of these (eV)
CC(=O)O[C@H]1CCC(=O)[C@H](OC(C)=O)C1	0.000
COC(=O)[C@H]1CCC(=O)[C@H](C(=O)OC)C1	0.412
C=C[C@H](OC/C=C\OC(C)=O)C(=O)OC	2.317